Bond dissociation enthalpy by substituent, computed (gas phase, 298.15 K, ±3 kJ/mol):

{"substituent": "aminomethyl", "molecule": "CC(=O)c1ccc2cccc(CN)c2c1", "product": "CC(=O)c1[c]c2c(CN)cccc2cc1 + [H]", "bond_dissociation_enthalpy_kj_per_mol": 464.6}
{"substituent": "chloro", "molecule": "CC(=O)c1ccc2cccc(Cl)c2c1", "product": "CC(=O)c1[c]c2c(Cl)cccc2cc1 + [H]", "bond_dissociation_enthalpy_kj_per_mol": 471.1}
{"substituent": "acetoxy", "molecule": "CC(=O)Oc1cccc2ccc(C(C)=O)cc12", "product": "CC(=O)Oc1cccc2ccc(C(C)=O)[c]c12 + [H]", "bond_dissociation_enthalpy_kj_per_mol": 469.3}
{"substituent": "isopropyl", "molecule": "CC(=O)c1ccc2cccc(C(C)C)c2c1", "product": "CC(=O)c1[c]c2c(C(C)C)cccc2cc1 + [H]", "bond_dissociation_enthalpy_kj_per_mol": 461.3}
{"substituent": "trifluoromethyl", "molecule": "CC(=O)c1ccc2cccc(C(F)(F)F)c2c1", "product": "CC(=O)c1[c]c2c(C(F)(F)F)cccc2cc1 + [H]", "bond_dissociation_enthalpy_kj_per_mol": 468.5}
{"substituent": "acetyl", "molecule": "CC(=O)c1ccc2cccc(C(C)=O)c2c1", "product": "CC(=O)c1[c]c2c(C(C)=O)cccc2cc1 + [H]", "bond_dissociation_enthalpy_kj_per_mol": 461.1}
{"substituent": "carboxy", "molecule": "CC(=O)c1ccc2cccc(C(=O)O)c2c1", "product": "CC(=O)c1[c]c2c(C(=O)O)cccc2cc1 + [H]", "bond_dissociation_enthalpy_kj_per_mol": 465.0}
{"substituent": "cyclopropyl", "molecule": "CC(=O)c1ccc2cccc(C3CC3)c2c1", "product": "CC(=O)c1[c]c2c(C3CC3)cccc2cc1 + [H]", "bond_dissociation_enthalpy_kj_per_mol": 467.1}

{"substituent": "trimethylsilyl", "molecule": "C[Si](C)(C)C(Br)CCC(=O)O", "product": "C[Si](C)(C)[CH]CCC(=O)O + [Br]", "bond_dissociation_enthalpy_kj_per_mol": 296.1}
{"substituent": "isopropyl", "molecule": "CC(C)C(Br)CCC(=O)O", "product": "CC(C)[CH]CCC(=O)O + [Br]", "bond_dissociation_enthalpy_kj_per_mol": 301.7}
{"substituent": "methylsulfonyl", "molecule": "CS(=O)(=O)C(Br)CCC(=O)O", "product": "CS(=O)(=O)[CH]CCC(=O)O + [Br]", "bond_dissociation_enthalpy_kj_per_mol": 284.1}
{"substituent": "4-(trifluoromethyl)phenyl", "molecule": "O=C(O)CCC(Br)c1ccc(C(F)(F)F)cc1", "product": "O=C(O)CC[CH]c1ccc(C(F)(F)F)cc1 + [Br]", "bond_dissociation_enthalpy_kj_per_mol": 249.0}
{"substituent": "formyl", "molecule": "O=CC(Br)CCC(=O)O", "product": "O=C[CH]CCC(=O)O + [Br]", "bond_dissociation_enthalpy_kj_per_mol": 254.8}
{"substituent": "methyl", "molecule": "CC(Br)CCC(=O)O", "product": "C[CH]CCC(=O)O + [Br]", "bond_dissociation_enthalpy_kj_per_mol": 302.7}
{"substituent": "H", "molecule": "O=C(O)CCCBr", "product": "[CH2]CCC(=O)O + [Br]", "bond_dissociation_enthalpy_kj_per_mol": 301.4}

{"substituent": "trifluoromethyl", "molecule": "CC(COc1ccccc1)OC(=O)CC(F)(F)F", "product": "CC([CH]Oc1ccccc1)OC(=O)CC(F)(F)F + [H]", "bond_dissociation_enthalpy_kj_per_mol": 403.8}
{"substituent": "dihydroxyboryl", "molecule": "CC(COc1ccccc1)OC(=O)CB(O)O", "product": "CC([CH]Oc1ccccc1)OC(=O)CB(O)O + [H]", "bond_dissociation_enthalpy_kj_per_mol": 408.8}
{"substituent": "H", "molecule": "CC(=O)OC(C)COc1ccccc1", "product": "CC(=O)OC(C)[CH]Oc1ccccc1 + [H]", "bond_dissociation_enthalpy_kj_per_mol": 403.0}
{"substituent": "bromo", "molecule": "CC(COc1ccccc1)OC(=O)CBr", "product": "CC([CH]Oc1ccccc1)OC(=O)CBr + [H]", "bond_dissociation_enthalpy_kj_per_mol": 402.5}
{"substituent": "formyl", "molecule": "CC(COc1ccccc1)OC(=O)CC=O", "product": "CC([CH]Oc1ccccc1)OC(=O)CC=O + [H]", "bond_dissociation_enthalpy_kj_per_mol": 402.9}
{"substituent": "2-hydroxyethyl", "molecule": "CC(COc1ccccc1)OC(=O)CCCO", "product": "CC([CH]Oc1ccccc1)OC(=O)CCCO + [H]", "bond_dissociation_enthalpy_kj_per_mol": 407.1}